Proton affinities, computed (gas phase, 298.15 K, from a machine-learned potential, ±0.5 kcal/mol):

O=C(O)c1cccc2cc[nH]c12:

ion formed,atom,proton affinity (kcal/mol)
OC(=[OH+])c1cccc2cc[nH]c12,O,200.5

COc1ccc(CC(=O)F)cc1:

ion formed,atom,proton affinity (kcal/mol)
COc1ccc(CC(=[OH+])F)cc1,O,186.2
C[OH+]c1ccc(CC(=O)F)cc1,O,185.5

C=CCC1CCC(=O)N1:

ion formed,atom,proton affinity (kcal/mol)
C=CCC1CCC(=[OH+])N1,O,216.4

CC(=O)NC[SiH2]CO:

ion formed,atom,proton affinity (kcal/mol)
CC(=[OH+])NC[SiH2]CO,O,219.8

NC(O)(CCCl)OC(F)(F)F:

ion formed,atom,proton affinity (kcal/mol)
[NH3+]C(O)(CCCl)OC(F)(F)F,N,209.8

CCOc1cccc(S(=O)(=O)C2CCCSC2)c1:

ion formed,atom,proton affinity (kcal/mol)
CCOc1cccc(S(=O)(=O)C2CCC[SH+]C2)c1,S,209.5
CCOc1cccc(S(=O)(=[OH+])C2CCCSC2)c1,O,203.6
CC[OH+]c1cccc(S(=O)(=O)C2CCCSC2)c1,O,185.2

BrC1CCCC(c2ccccc2)N1:

ion formed,atom,proton affinity (kcal/mol)
BrC1CCCC(c2ccccc2)[NH2+]1,N,218.9

CCC(=O)C(=O)O:

ion formed,atom,proton affinity (kcal/mol)
CCC(=[OH+])C(=O)O,O,186.0
CCC(=O)C(O)=[OH+],O,185.2
CCC(=O)C(=O)[OH2+],O,167.8